**Electron affinities of radicals, calculated (gas phase, 298.15 K, ±3 kJ/mol)**

radical,anion,electron affinity (kJ/mol)
O=C([CH]C(F)(F)F)c1ccc(C(F)(F)F)cc1,O=C([CH-]C(F)(F)F)c1ccc(C(F)(F)F)cc1,313.4